Conformers (computed, isolated molecules, atoms numbered as in the SMILES, hydrogens last, ±0.1 kcal/mol):

N[C@H]1CC[C@@]2(C(F)(F)NO)CCCN[C@H]2C1

conformer,shape,energy above the lowest (kcal/mol)
1,H17-N1-C2-C3 180°; C4-C5-C6-F7 63°; C5-C6-N9-O10 178°; C6-N9-O10-H25 110°; N1 on C2 axial; C6 on C5 axial; C11 on C5 equatorial; N14 on C15 axial; C4 on C5 axial; C6 on C5 equatorial; C16 on C15 equatorial; hydrogen bond N14-H···N1 2.12 Å,0.00
2,H17-N1-C2-C3 -57°; C4-C5-C6-F7 54°; C5-C6-N9-O10 66°; C6-N9-O10-H25 -56°; N1 on C2 equatorial; C6 on C5 equatorial; C11 on C5 axial; N14 on C15 equatorial; C4 on C5 equatorial; C6 on C5 axial; C16 on C15 axial; hydrogen bond O10-H···N14 1.74 Å,1.75
3,H17-N1-C2-C3 60°; C4-C5-C6-F7 179°; C5-C6-N9-O10 -176°; C6-N9-O10-H25 -107°; N1 on C2 axial; C6 on C5 axial; C11 on C5 equatorial; N14 on C15 axial; C4 on C5 axial; C6 on C5 equatorial; C16 on C15 equatorial; hydrogen bond N14-H···N1 2.13 Å,1.76
4,H17-N1-C2-C3 179°; C4-C5-C6-F7 170°; C5-C6-N9-O10 -88°; C6-N9-O10-H25 -49°; N1 on C2 axial; C6 on C5 axial; C11 on C5 equatorial; N14 on C15 axial; C4 on C5 axial; C6 on C5 equatorial; C16 on C15 equatorial; hydrogen bond N14-H···N1 2.13 Å,3.29
5,H17-N1-C2-C3 -59°; C4-C5-C6-F7 -60°; C5-C6-N9-O10 177°; C6-N9-O10-H25 110°; N1 on C2 equatorial; C6 on C5 equatorial; C11 on C5 axial; N14 on C15 equatorial; C4 on C5 equatorial; C6 on C5 axial; C16 on C15 axial,4.16

N[C@H]1CC[C@@]2(C(F)(F)NO)CCCN[C@@H]2C1

conformer,shape,energy above the lowest (kcal/mol)
1,H17-N1-C2-C3 175°; C4-C5-C6-F7 108°; C5-C6-N9-O10 -166°; C6-N9-O10-H25 -108°; N1 on C2 axial; C6 on C5 axial; C11 on C5 equatorial; N14 on C15 equatorial; C4 on C5 equatorial; C6 on C5 axial; C16 on C15 equatorial; hydrogen bond N9-H···N14 2.03 Å,0.00
2,H17-N1-C2-C3 176°; C4-C5-C6-F7 -51°; C5-C6-N9-O10 79°; C6-N9-O10-H25 -83°; hydrogen bond O10-H···N14 1.79 Å,1.07
3,H17-N1-C2-C3 64°; C4-C5-C6-F7 54°; C5-C6-N9-O10 -84°; C6-N9-O10-H25 -105°; N1 on C2 axial; C6 on C5 axial; C11 on C5 equatorial; N14 on C15 equatorial; C4 on C5 equatorial; C6 on C5 axial; C16 on C15 equatorial; hydrogen bond N9-H···N14 2.13 Å,2.97
4,H17-N1-C2-C3 -67°; C4-C5-C6-F7 -83°; C5-C6-N9-O10 70°; C6-N9-O10-H25 -127°; N1 on C2 axial; C6 on C5 axial; C11 on C5 equatorial; N14 on C15 equatorial; C4 on C5 equatorial; C6 on C5 axial; C16 on C15 equatorial,5.37
5,H17-N1-C2-C3 177°; C4-C5-C6-F7 -69°; C5-C6-N9-O10 -71°; C6-N9-O10-H25 -111°; N1 on C2 axial; C6 on C5 axial; C11 on C5 equatorial; N14 on C15 equatorial; C4 on C5 equatorial; C6 on C5 axial; C16 on C15 equatorial,5.92

O=S(=O)(N[C@H]1CC[C@H]2[C@H]1NC[C@H]2C#CCO)c1cnccc1Cl

conformer,shape,energy above the lowest (kcal/mol)
1,O1-S2-N4-C5 175°; S2-N4-C5-C6 85°; C14-C15-O16-H38 51°; O1-S2-C17-C18 127°; hydrogen bond N4-H···N10 2.27 Å,0.00
2,O1-S2-N4-C5 147°; S2-N4-C5-C6 73°; C14-C15-O16-H38 -180°; O1-S2-C17-C18 -124°,2.21
3,O1-S2-N4-C5 90°; S2-N4-C5-C6 88°; C14-C15-O16-H38 49°; O1-S2-C17-C18 -1°; hydrogen bond N4-H···N10 2.27 Å,3.25
4,O1-S2-N4-C5 -170°; S2-N4-C5-C6 145°; C14-C15-O16-H38 -179°; O1-S2-C17-C18 127°,3.27
5,O1-S2-N4-C5 19°; S2-N4-C5-C6 156°; C14-C15-O16-H38 -49°; O1-S2-C17-C18 3°,4.08

O=S(=O)(N[C@H]1CC[C@H]2[C@H]1NC[C@@H]2C#CCO)c1cnccc1Cl

conformer,shape,energy above the lowest (kcal/mol)
1,O1-S2-N4-C5 165°; S2-N4-C5-C6 -46°; C14-C15-O16-H38 -47°; O1-S2-C17-C18 -122°; hydrogen bond O16-H···N19 1.97 Å,0.00
2,O1-S2-N4-C5 -51°; S2-N4-C5-C6 86°; C14-C15-O16-H38 -47°; O1-S2-C17-C18 -4°; hydrogen bond N4-H···N10 2.29 Å,1.33
3,O1-S2-N4-C5 147°; S2-N4-C5-C6 73°; C14-C15-O16-H38 50°; O1-S2-C17-C18 -123°,2.11
4,O1-S2-N4-C5 -51°; S2-N4-C5-C6 86°; C14-C15-O16-H38 178°; O1-S2-C17-C18 -4°; hydrogen bond N4-H···N10 2.28 Å,2.63

O=S(=O)(N[C@H]1CC[C@H]2[C@@H]1NC[C@H]2C#CCO)c1cnccc1Cl

conformer,shape,energy above the lowest (kcal/mol)
1,O1-S2-N4-C5 50°; S2-N4-C5-C6 156°; C14-C15-O16-H38 -52°; O1-S2-C17-C18 6°,0.00
2,O1-S2-N4-C5 62°; S2-N4-C5-C6 180°; C14-C15-O16-H38 -179°; O1-S2-C17-C18 4°,0.98
3,O1-S2-N4-C5 177°; S2-N4-C5-C6 99°; C14-C15-O16-H38 50°; O1-S2-C17-C18 127°,1.12
4,O1-S2-N4-C5 -67°; S2-N4-C5-C6 63°; C14-C15-O16-H38 -50°; O1-S2-C17-C18 -6°,1.47
5,O1-S2-N4-C5 66°; S2-N4-C5-C6 -174°; C14-C15-O16-H38 -48°; O1-S2-C17-C18 5°,3.54

CO[C@]12CCCC[C@H]1C[C@@H](C=O)N2

conformer,shape,energy above the lowest (kcal/mol)
1,C1-O2-C3-C4 -62°; C9-C10-C11-O12 117°; O2 on C3 equatorial; N13 on C3 axial; C9 on C8 equatorial; hydrogen bond N13-H···O12 2.22 Å,0.00
2,C1-O2-C3-C4 179°; C9-C10-C11-O12 116°; O2 on C3 axial; N13 on C3 equatorial; C9 on C8 axial,2.26
3,C1-O2-C3-C4 -61°; C9-C10-C11-O12 -101°; O2 on C3 equatorial; N13 on C3 axial; C9 on C8 equatorial,4.12
4,C1-O2-C3-C4 -63°; C9-C10-C11-O12 104°,4.56